Computed molecules in contact (gas phase, best geometry found, against the relaxed molecules far apart, from a machine-learned potential, ±0.004 eV)

pair,energy gained on contact (eV),closest contact
O[C@@H]1CCCO1 with CBr,0.180,O···H 2.30 Å
C=C[P@@H]CS with CBr,0.181,H···H 2.73 Å